# Bond dissociation enthalpies, computed (gas phase, 298.15 K, from a machine-learned potential, ±0.6 kcal/mol)

## CC(=O)Nc1ccc(C(F)(F)F)nc1

| bond | radicals formed | bond dissociation enthalpy (kcal/mol) |
| --- | --- | --- |
| C-C | [CH3] + O=[C]Nc1ccc(C(F)(F)F)nc1 | 89.2 |
| C-N | C[C]=O + [NH]c1ccc(C(F)(F)F)nc1 | 84.7 |
| C-N | CC([NH])=O + FC(F)(F)c1cc[c]cn1 | 111.1 |
| C-C | CC(=O)Nc1cc[c]nc1 + F[C](F)F | 105.9 |
| C-F | CC(=O)Nc1ccc([C](F)F)nc1 + [F] | 120.4 |
| C-H | [CH2]C(=O)Nc1ccc(C(F)(F)F)nc1 + [H] | 98.0 |
| N-H | CC(=O)[N]c1ccc(C(F)(F)F)nc1 + [H] | 98.9 |
| C-H | CC(=O)Nc1[c]cc(C(F)(F)F)nc1 + [H] | 113.5 |
| C-H | CC(=O)Nc1c[c]c(C(F)(F)F)nc1 + [H] | 114.3 |
| C-H | CC(=O)Nc1[c]nc(C(F)(F)F)cc1 + [H] | 106.7 |

## CC(=O)Nc1ccc(C(N)=O)cn1

| bond | radicals formed | bond dissociation enthalpy (kcal/mol) |
| --- | --- | --- |
| C-C | [CH3] + NC(=O)c1ccc(N[C]=O)nc1 | 88.9 |
| C-N | C[C]=O + [NH]c1ccc(C(N)=O)cn1 | 87.8 |
| C-N | CC([NH])=O + NC(=O)c1cc[c]nc1 | 111.6 |
| C-C | CC(=O)Nc1cc[c]cn1 + N[C]=O | 102.0 |
| C-N | CC(=O)Nc1ccc([C]=O)cn1 + [NH2] | 98.0 |
| C-H | [CH2]C(=O)Nc1ccc(C(N)=O)cn1 + [H] | 97.9 |
| N-H | CC(=O)[N]c1ccc(C(N)=O)cn1 + [H] | 103.0 |
| C-H | CC(=O)Nc1[c]cc(C(N)=O)cn1 + [H] | 114.3 |
| C-H | CC(=O)Nc1c[c]c(C(N)=O)cn1 + [H] | 110.6 |
| N-H | CC(=O)Nc1ccc(C([NH])=O)cn1 + [H] | 110.6 |
| C-H | CC(=O)Nc1ccc(C(N)=O)[c]n1 + [H] | 105.5 |

## CC(=O)Nc1ccc(C2CC2)cn1

| bond | radicals formed | bond dissociation enthalpy (kcal/mol) |
| --- | --- | --- |
| C-C | [CH3] + O=[C]Nc1ccc(C2CC2)cn1 | 88.4 |
| C-N | C[C]=O + [NH]c1ccc(C2CC2)cn1 | 85.8 |
| C-N | CC([NH])=O + [c]1ccc(C2CC2)cn1 | 111.0 |
| C-C | CC(=O)Nc1cc[c]cn1 + [CH]1CC1 | 114.2 |
| C-H | [CH2]C(=O)Nc1ccc(C2CC2)cn1 + [H] | 97.9 |
| N-H | CC(=O)[N]c1ccc(C2CC2)cn1 + [H] | 102.6 |
| C-H | CC(=O)Nc1[c]cc(C2CC2)cn1 + [H] | 114.0 |
| C-H | CC(=O)Nc1c[c]c(C2CC2)cn1 + [H] | 111.8 |
| C-H | CC(=O)Nc1ccc([C]2CC2)cn1 + [H] | 97.7 |
| C-H | CC(=O)Nc1ccc(C2[CH]C2)cn1 + [H] | 108.3 |
| C-H | CC(=O)Nc1ccc(C2CC2)[c]n1 + [H] | 107.9 |